Enthalpies of homolysis, calculated (gas phase, 298.15 K, ±0.5 kcal/mol)

COC(=O)N1CCC(C(F)(F)F)C1

bond,radicals formed,enthalpy of homolysis (kcal/mol)
C-O,[CH3] + [O]C(=O)N1CCC(C(F)(F)F)C1,87.1
C-H,COC(=O)N1[CH]C(C(F)(F)F)CC1 + [H],91.6
C-H,COC(=O)N1[CH]CC(C(F)(F)F)C1 + [H],92.4
C-N,CO[C]=O + FC(F)(F)C1CC[N]C1,95.6
C-C,COC(=O)N1C[CH]CC1 + F[C](F)F,98.9
C-H,[CH2]OC(=O)N1CCC(C(F)(F)F)C1 + [H],99.3
C-H,COC(=O)N1C[CH]C(C(F)(F)F)C1 + [H],99.5
C-H,COC(=O)N1CC[C](C(F)(F)F)C1 + [H],99.6
C-O,C[O] + O=[C]N1CCC(C(F)(F)F)C1,99.6
C-F,COC(=O)N1CCC([C](F)F)C1 + [F],127.5

CN(C)c1cc(C#N)ccn1

bond,radicals formed,enthalpy of homolysis (kcal/mol)
C-N,[CH3] + C[N]c1cc(C#N)ccn1,75.9
C-H,[CH2]N(C)c1cc(C#N)ccn1 + [H],91.0
C-N,C[N]C + N#Cc1c[c]ncc1,98.1
C-H,CN(C)c1cc(C#N)c[c]n1 + [H],107.2
C-H,CN(C)c1[c]c(C#N)ccn1 + [H],112.8
C-H,CN(C)c1cc(C#N)[c]cn1 + [H],116.5
C-C,CN(C)c1c[c]ccn1 + [C]#N,132.0